Isomers of C16H24N4O2, calculated (isolated molecules, 298.15 K, ±1.3 kJ/mol)

isomer                                          ΔH relative to the lowest isomer listed (kJ/mol)
C[C@@H](C[C@H](O)Cc1nccnn1)c1c(C(C)(C)C)coc1N   0
C[C@@H](C[C@@H](O)Cc1nccnn1)c1c(C(C)(C)C)coc1N  1